# Bond lengths and angles (computed, isolated molecules, atoms numbered as in the SMILES, hydrogens last)

## CC[C@H]1CC[C@H](C(C)C)C1=O

bond: length (Å)
- C1-C2: 1.522
- C2-C3: 1.519
- C3-C4: 1.530
- C4-C5: 1.533
- C5-C6: 1.531
- C6-C7: 1.528
- C7-C8: 1.525
- C7-C9: 1.524
- C6-C10: 1.524
- C10=O11: 1.208
- C10-C3: 1.524
- C1-H12: 1.090
- C1-H13: 1.091
- C1-H14: 1.089
- C2-H15: 1.090
- C2-H16: 1.093
- C3-H17: 1.098
- C4-H18: 1.094
- C4-H19: 1.088
- C5-H20: 1.092
- C5-H21: 1.088
- C6-H22: 1.099
- C7-H23: 1.093
- C8-H24: 1.090
- C8-H25: 1.090
- C8-H26: 1.091
- C9-H27: 1.090
- C9-H28: 1.090
- C9-H29: 1.091

angle: value (degrees)
- C1-C2-C3: 112.7
- C2-C3-C4: 116.9
- C2-C3-C10: 112.9
- C4-C3-C10: 103.4
- C3-C4-C5: 104.0
- C4-C5-C6: 103.6
- C5-C6-C7: 118.7
- C5-C6-C10: 103.5
- C7-C6-C10: 113.4
- C6-C7-C8: 112.5
- C6-C7-C9: 110.9
- C8-C7-C9: 110.7
- C6-C10-O11: 125.3
- C6-C10-C3: 109.6

## C=C(C)/C=C/CCN

bond: length (Å)
- C1=C2: 1.341
- C2-C3: 1.500
- C2-C4: 1.462
- C4=C5: 1.340
- C5-C6: 1.496
- C6-C7: 1.525
- C7-N8: 1.459
- C1-H9: 1.081
- C1-H10: 1.082
- C3-H11: 1.087
- C3-H12: 1.091
- C3-H13: 1.091
- C4-H14: 1.086
- C5-H15: 1.086
- C6-H16: 1.091
- C6-H17: 1.093
- C7-H18: 1.098
- C7-H19: 1.090
- N8-H20: 1.012
- N8-H21: 1.011

angle: value (degrees)
- C1-C2-C3: 121.5
- C1-C2-C4: 119.8
- C3-C2-C4: 118.7
- C2-C4-C5: 125.3
- C4-C5-C6: 124.3
- C5-C6-C7: 111.7
- C6-C7-N8: 109.7

## C=C(C)/C=C\CCN

bond: length (Å)
- C1=C2: 1.343
- C2-C3: 1.502
- C2-C4: 1.466
- C4=C5: 1.344
- C5-C6: 1.497
- C6-C7: 1.535
- C7-N8: 1.457
- C1-H9: 1.081
- C1-H10: 1.081
- C3-H11: 1.090
- C3-H12: 1.090
- C3-H13: 1.088
- C4-H14: 1.085
- C5-H15: 1.087
- C6-H16: 1.086
- C6-H17: 1.094
- C7-H18: 1.092
- C7-H19: 1.090
- N8-H20: 1.013
- N8-H21: 1.012

angle: value (degrees)
- C1-C2-C3: 119.8
- C1-C2-C4: 117.8
- C3-C2-C4: 122.4
- C2-C4-C5: 131.7
- C4-C5-C6: 131.5
- C5-C6-C7: 110.9
- C6-C7-N8: 115.5

## COCC(=O)N=[N+]=[N-]

bond: length (Å)
- C1-O2: 1.417
- O2-C3: 1.388
- C3-C4: 1.516
- C4=O5: 1.201
- C4-N6: 1.427
- N6=N7: 1.250
- N7=N8: 1.123
- C1-H9: 1.085
- C1-H10: 1.094
- C1-H11: 1.090
- C3-H12: 1.097
- C3-H13: 1.090

angle: value (degrees)
- C1-O2-C3: 112.9
- O2-C3-C4: 113.5
- C3-C4-O5: 126.1
- C3-C4-N6: 109.5
- O5-C4-N6: 124.4
- C4-N6-N7: 111.7
- N6-N7-N8: 175.8

## O=[N+]([O-])c1ccc(-n2cccc2)cc1

bond: length (Å)
- O1=N2: 1.223
- N2-O3: 1.223
- N2-C4: 1.464
- C4:C5: 1.386
- C5:C6: 1.385
- C6:C7: 1.396
- C7-N8: 1.402
- N8:C9: 1.380
- C9:C10: 1.368
- C10:C11: 1.424
- C11:C12: 1.368
- C7:C13: 1.396
- C13:C14: 1.385
- C14:C4: 1.386
- C12:N8: 1.380
- C5-H15: 1.078
- C6-H16: 1.079
- C9-H17: 1.074
- C10-H18: 1.075
- C11-H19: 1.075
- C12-H20: 1.074
- C13-H21: 1.079
- C14-H22: 1.078

angle: value (degrees)
- O1-N2-O3: 124.8
- O1-N2-C4: 117.6
- O3-N2-C4: 117.6
- N2-C4-C5: 119.0
- N2-C4-C14: 119.1
- C5-C4-C14: 121.9
- C4-C5-C6: 118.9
- C5-C6-C7: 120.2
- C6-C7-N8: 120.0
- C6-C7-C13: 119.9
- N8-C7-C13: 120.1
- C7-N8-C9: 125.7
- C7-N8-C12: 125.7
- C9-N8-C12: 108.7